Computed vibrations of C#C[C@@H]1C[C@H]1C[C@@H]1OCO[C@@H]1C, C10H14O2 (isolated molecules, harmonic)

Harmonic vibrations (cm^-1): 42, 58, 73, 86, 159, 187, 218, 233, 250, 301, 349, 400, 449, 501, 516, 546, 609, 660, 694, 742, 790, 820, 870, 881, 899, 918, 964, 994, 1005, 1047, 1067, 1076, 1103, 1112, 1128, 1140, 1160, 1168, 1182, 1207, 1222, 1253, 1265, 1289, 1326, 1355, 1364, 1394, 1415, 1426, 1436, 1442, 1479, 1495, 1502, 1512, 1552, 2175, 2981, 2986, 3026, 3042, 3053, 3082, 3125, 3131, 3142, 3145, 3165, 3189, 3241, 3466
Zero-point energy: 6.031 eV
Entropy at 298.15 K (vibrations below 60 cm^-1 counted as 60): 457.4 J/(mol K)
Rotational constants (GHz): 2.117, 0.429, 0.396